## Conformers (computed, isolated molecules, atoms numbered as in the SMILES, hydrogens last, ±0.4 kJ/mol)

### C#CC[C@@H](C=O)/C=C\F

conformer  shape                                                  energy above the lowest (kJ/mol)
1          C2-C3-C4-C5 -71°; C3-C4-C5-O6 -11°; C3-C4-C7-C8 137°   0.00
2          C2-C3-C4-C5 60°; C3-C4-C5-O6 121°; C3-C4-C7-C8 77°     1.53
3          C2-C3-C4-C5 -63°; C3-C4-C5-O6 132°; C3-C4-C7-C8 108°   2.10
4          C2-C3-C4-C5 173°; C3-C4-C5-O6 -12°; C3-C4-C7-C8 -89°   2.35
5          C2-C3-C4-C5 -61°; C3-C4-C5-O6 -101°; C3-C4-C7-C8 123°  4.25

### C#CC[C@@H](C=O)/C=C/P(C)C

conformer  shape                                                                    energy above the lowest (kJ/mol)
1          C2-C3-C4-C5 174°; C3-C4-C5-O6 5°; C3-C4-C7-C8 125°; C7-C8-P9-C10 -134°   0.00
2          C2-C3-C4-C5 173°; C3-C4-C5-O6 5°; C3-C4-C7-C8 129°; C7-C8-P9-C10 -131°   0.03
3          C2-C3-C4-C5 169°; C3-C4-C5-O6 0°; C3-C4-C7-C8 -2°; C7-C8-P9-C10 131°     1.80
4          C2-C3-C4-C5 175°; C3-C4-C5-O6 2°; C3-C4-C7-C8 -99°; C7-C8-P9-C10 -127°   1.88
5          C2-C3-C4-C5 59°; C3-C4-C5-O6 -131°; C3-C4-C7-C8 125°; C7-C8-P9-C10 131°  6.00

### C#CC[C@@H](C=O)/C=C\P(C)C

conformer  shape                                                                    energy above the lowest (kJ/mol)
1          C2-C3-C4-C5 174°; C3-C4-C5-O6 6°; C3-C4-C7-C8 120°; C7-C8-P9-C10 143°    0.00
2          C2-C3-C4-C5 176°; C3-C4-C5-O6 6°; C3-C4-C7-C8 140°; C7-C8-P9-C10 128°    0.87
3          C2-C3-C4-C5 -62°; C3-C4-C5-O6 154°; C3-C4-C7-C8 148°; C7-C8-P9-C10 111°  4.94
4          C2-C3-C4-C5 -65°; C3-C4-C5-O6 135°; C3-C4-C7-C8 106°; C7-C8-P9-C10 130°  5.99
5          C2-C3-C4-C5 -65°; C3-C4-C5-O6 134°; C3-C4-C7-C8 95°; C7-C8-P9-C10 135°   6.15

### C#CC[C@@H](C=O)/C=C/c1ccc(C)cc1

conformer  shape                                                                    energy above the lowest (kJ/mol)
1          C2-C3-C4-C5 175°; C3-C4-C5-O6 7°; C3-C4-C7-C8 131°; C7-C8-C9-C10 -169°   0.00
2          C2-C3-C4-C5 177°; C3-C4-C5-O6 5°; C3-C4-C7-C8 136°; C7-C8-C9-C10 17°     0.47
3          C2-C3-C4-C5 -71°; C3-C4-C5-O6 -10°; C3-C4-C7-C8 132°; C7-C8-C9-C10 169°  3.09
4          C2-C3-C4-C5 169°; C3-C4-C5-O6 -2°; C3-C4-C7-C8 -3°; C7-C8-C9-C10 -164°   3.92
5          C2-C3-C4-C5 61°; C3-C4-C5-O6 -145°; C3-C4-C7-C8 -8°; C7-C8-C9-C10 -165°  5.40

### C#CC[C@@H](C=O)/C=C/c1ccc(F)cc1

conformer  shape                                                                    energy above the lowest (kJ/mol)
1          C2-C3-C4-C5 174°; C3-C4-C5-O6 7°; C3-C4-C7-C8 126°; C7-C8-C9-C10 -179°   0.00
2          C2-C3-C4-C5 175°; C3-C4-C5-O6 6°; C3-C4-C7-C8 128°; C7-C8-C9-C10 -168°   0.10
3          C2-C3-C4-C5 -72°; C3-C4-C5-O6 -10°; C3-C4-C7-C8 132°; C7-C8-C9-C10 168°  2.99
4          C2-C3-C4-C5 61°; C3-C4-C5-O6 -145°; C3-C4-C7-C8 -8°; C7-C8-C9-C10 -166°  5.56
5          C2-C3-C4-C5 59°; C3-C4-C5-O6 116°; C3-C4-C7-C8 105°; C7-C8-C9-C10 161°   5.62

### C#CC[C@@H](C=O)/C=C\c1ccco1

conformer  shape                                                                     energy above the lowest (kJ/mol)
1          C2-C3-C4-C5 176°; C3-C4-C5-O6 1°; C3-C4-C7-C8 153°; C7-C8-C9-C10 -173°    0.00
2          C2-C3-C4-C5 62°; C3-C4-C5-O6 121°; C3-C4-C7-C8 81°; C7-C8-C9-C10 177°     3.60
3          C2-C3-C4-C5 -63°; C3-C4-C5-O6 133°; C3-C4-C7-C8 82°; C7-C8-C9-C10 177°    5.08
4          C2-C3-C4-C5 168°; C3-C4-C5-O6 -29°; C3-C4-C7-C8 -79°; C7-C8-C9-C10 -176°  6.28